Vibrations, calculated (isolated molecules, harmonic)

CCc1ccc2c(SC)c[nH]c2c1, C11H13NS

Harmonic vibrations (cm^-1): 39, 52, 66, 122, 139, 174, 208, 220, 228, 320, 335, 361, 414, 432, 460, 485, 529, 618, 626, 658, 723, 761, 772, 787, 807, 818, 831, 866, 934, 968, 975, 991, 994, 1029, 1081, 1093, 1106, 1151, 1175, 1238, 1258, 1281, 1314, 1341, 1352, 1359, 1374, 1411, 1423, 1472, 1486, 1491, 1496, 1503, 1513, 1540, 1555, 1616, 1674, 3036, 3039, 3046, 3080, 3116, 3118, 3141, 3144, 3167, 3168, 3190, 3264, 3687
Zero-point energy: 134.7 kcal/mol
Entropy at 298.15 K (vibrations below 60 cm^-1 counted as 60): 470.3 J/(mol K)
Rotational constants (GHz): 1.559, 0.389, 0.336

CN(C)c1c[nH]c2cc(Br)ccc12, C10H11BrN2

Harmonic vibrations (cm^-1): 58, 85, 126, 154, 212, 220, 239, 253, 265, 301, 324, 369, 387, 426, 461, 516, 576, 603, 623, 641, 728, 760, 771, 793, 818, 857, 911, 951, 961, 1074, 1077, 1087, 1111, 1124, 1154, 1185, 1218, 1244, 1257, 1298, 1332, 1359, 1372, 1439, 1444, 1471, 1490, 1493, 1504, 1508, 1514, 1523, 1601, 1623, 1660, 2947, 2966, 3082, 3088, 3131, 3149, 3194, 3203, 3216, 3272, 3698
Zero-point energy: 120.8 kcal/mol
Entropy at 298.15 K (vibrations below 60 cm^-1 counted as 60): 455.7 J/(mol K)
Rotational constants (GHz): 1.892, 0.250, 0.225

CN(C)c1c[nH]c2cc(CN)ccc12, C11H15N3

Harmonic vibrations (cm^-1): 44, 60, 84, 142, 149, 209, 222, 229, 247, 281, 296, 320, 328, 380, 394, 433, 468, 508, 550, 583, 634, 651, 683, 763, 771, 778, 806, 830, 866, 887, 912, 950, 963, 972, 1074, 1086, 1096, 1108, 1124, 1146, 1159, 1177, 1185, 1223, 1246, 1276, 1310, 1341, 1365, 1367, 1382, 1397, 1443, 1445, 1471, 1490, 1493, 1499, 1503, 1508, 1522, 1541, 1603, 1624, 1666, 1672, 2945, 2964, 3050, 3080, 3086, 3097, 3130, 3147, 3164, 3165, 3194, 3270, 3488, 3570, 3702
Zero-point energy: 155.8 kcal/mol
Entropy at 298.15 K (vibrations below 60 cm^-1 counted as 60): 476.2 J/(mol K)
Rotational constants (GHz): 1.703, 0.377, 0.327

CN(C)c1ccc2c(C#N)c[nH]c2c1, C11H11N3

Harmonic vibrations (cm^-1): 50, 67, 100, 144, 163, 195, 217, 250, 264, 341, 367, 380, 430, 438, 474, 517, 527, 538, 588, 625, 643, 648, 755, 763, 808, 811, 815, 820, 919, 961, 990, 1073, 1086, 1112, 1134, 1155, 1172, 1187, 1244, 1270, 1282, 1313, 1368, 1374, 1392, 1434, 1450, 1485, 1494, 1497, 1506, 1519, 1536, 1558, 1584, 1617, 1684, 2278, 2975, 2992, 3081, 3096, 3135, 3144, 3194, 3220, 3232, 3273, 3686
Zero-point energy: 126.4 kcal/mol
Entropy at 298.15 K (vibrations below 60 cm^-1 counted as 60): 458.7 J/(mol K)
Rotational constants (GHz): 1.790, 0.391, 0.323

CN(C)c1ccc2c(C(=O)O)c[nH]c2c1, C11H12N2O2

Harmonic vibrations (cm^-1): 49, 59, 79, 113, 150, 171, 199, 221, 258, 268, 307, 370, 380, 430, 441, 452, 478, 529, 555, 558, 627, 641, 646, 684, 749, 766, 781, 817, 818, 819, 846, 919, 974, 990, 1029, 1085, 1110, 1133, 1143, 1158, 1170, 1203, 1239, 1264, 1284, 1294, 1352, 1371, 1383, 1413, 1448, 1458, 1484, 1491, 1497, 1505, 1519, 1536, 1557, 1584, 1617, 1684, 1788, 2972, 2990, 3081, 3094, 3133, 3142, 3211, 3218, 3230, 3273, 3684, 3784
Zero-point energy: 136.9 kcal/mol
Entropy at 298.15 K (vibrations below 60 cm^-1 counted as 60): 480.9 J/(mol K)
Rotational constants (GHz): 1.613, 0.319, 0.268

CN(C)c1ccc2c(C3CC3)c[nH]c2c1, C13H16N2

Harmonic vibrations (cm^-1): 36, 56, 69, 116, 138, 186, 212, 227, 245, 291, 314, 338, 366, 373, 428, 449, 461, 514, 534, 578, 630, 647, 663, 755, 767, 788, 803, 805, 823, 838, 840, 905, 923, 937, 962, 991, 1050, 1053, 1076, 1079, 1100, 1111, 1123, 1134, 1156, 1164, 1180, 1204, 1221, 1234, 1256, 1266, 1308, 1341, 1357, 1387, 1405, 1444, 1447, 1470, 1474, 1493, 1498, 1505, 1510, 1514, 1522, 1548, 1606, 1624, 1677, 2950, 2965, 3082, 3089, 3130, 3143, 3145, 3151, 3155, 3180, 3202, 3208, 3232, 3244, 3256, 3697
Zero-point energy: 166.4 kcal/mol
Entropy at 298.15 K (vibrations below 60 cm^-1 counted as 60): 484.4 J/(mol K)
Rotational constants (GHz): 1.607, 0.315, 0.273